# Calculated reaction enthalpies from bond strengths (isolated molecules, 298.15 K, bond dissociation enthalpies in kJ/mol, ±2 kJ/mol)

FC(F)(F)c1nnco1 + [H][H] → FC(F)c1nnco1 + F
Broken: C-F in FC(F)(F)c1nnco1 497, H-H in [H][H] 435
Formed: C-H in FC(F)c1nnco1 409, F-H in F 570
ΔH = 932 - 979 = -47 kJ/mol

FC(F)(F)c1nnno1 + N → NF + FC(F)c1nnno1
Broken: F-C in FC(F)(F)c1nnno1 493, N-H in N 449
Formed: F-N in NF 292, C-H in FC(F)c1nnno1 406
ΔH = 942 - 698 = 244 kJ/mol